Heats of reaction, computed (gas phase, 298.15 K, ±2 kJ/mol):

reaction	heat of reaction (kJ/mol)	Gibbs energy of reaction (kJ/mol)
CSC(C)(C)CS + C = CC + CSC(C)CS	21.5	15.4
CSC(C)(C)CS + C = CS + CSC(C)(C)C	16.8	6.8
CSC(C)(C)CS + ClCl = CSC(C)(CS)CCl + Cl	-116.5	-114.1
CSC(C)(C)CS + OO = CS(=O)C(C)(C)CS + O	-218.3	-211.6
CSC(C)(C)CS + ClCl = CSC(C)(C)C(S)Cl + Cl	-111.9	-107.9